## Bond lengths and angles (computed, isolated molecules, atoms numbered as in the SMILES, hydrogens last)

### O=Cc1cccnc1[N+](=O)[O-]

{"bond": "O1=C2", "length_angstrom": 1.208}
{"bond": "C2-C3", "length_angstrom": 1.493}
{"bond": "C3:C4", "length_angstrom": 1.394}
{"bond": "C4:C5", "length_angstrom": 1.385}
{"bond": "C5:C6", "length_angstrom": 1.391}
{"bond": "C6:N7", "length_angstrom": 1.335}
{"bond": "N7:C8", "length_angstrom": 1.314}
{"bond": "C8-N9", "length_angstrom": 1.480}
{"bond": "N9=O10", "length_angstrom": 1.226}
{"bond": "N9-O11", "length_angstrom": 1.214}
{"bond": "C8:C3", "length_angstrom": 1.391}

{"angle": "O1-C2-C3", "value_degrees": 121.2}
{"angle": "C2-C3-C4", "value_degrees": 119.1}
{"angle": "C2-C3-C8", "value_degrees": 125.1}
{"angle": "C4-C3-C8", "value_degrees": 115.8}
{"angle": "C3-C4-C5", "value_degrees": 119.5}
{"angle": "C4-C5-C6", "value_degrees": 118.6}
{"angle": "C5-C6-N7", "value_degrees": 123.2}
{"angle": "C6-N7-C8", "value_degrees": 116.4}
{"angle": "N7-C8-N9", "value_degrees": 113.9}
{"angle": "N7-C8-C3", "value_degrees": 126.5}
{"angle": "N9-C8-C3", "value_degrees": 119.6}
{"angle": "C8-N9-O10", "value_degrees": 116.1}
{"angle": "C8-N9-O11", "value_degrees": 117.6}
{"angle": "O10-N9-O11", "value_degrees": 126.3}

### CCO[C@H]1N[C@@]2(Cl)[C@H]1O[C@@H](C(=O)n1nnc(C#N)n1)N2C(=O)OC

{"bond": "C1-C2", "length_angstrom": 1.507}
{"bond": "C2-O3", "length_angstrom": 1.426}
{"bond": "O3-C4", "length_angstrom": 1.376}
{"bond": "C4-N5", "length_angstrom": 1.499}
{"bond": "N5-C6", "length_angstrom": 1.450}
{"bond": "C6-Cl7", "length_angstrom": 1.823}
{"bond": "C6-C8", "length_angstrom": 1.486}
{"bond": "C8-O9", "length_angstrom": 1.419}
{"bond": "O9-C10", "length_angstrom": 1.448}
{"bond": "C10-C11", "length_angstrom": 1.527}
{"bond": "C11=O12", "length_angstrom": 1.188}
{"bond": "C11-N13", "length_angstrom": 1.443}
{"bond": "N13:N14", "length_angstrom": 1.340}
{"bond": "N14:N15", "length_angstrom": 1.292}
{"bond": "N15:C16", "length_angstrom": 1.366}
{"bond": "C16-C17", "length_angstrom": 1.426}
{"bond": "C17#N18", "length_angstrom": 1.156}
{"bond": "C16:N19", "length_angstrom": 1.319}
{"bond": "C10-N20", "length_angstrom": 1.488}
{"bond": "N20-C21", "length_angstrom": 1.377}
{"bond": "C21=O22", "length_angstrom": 1.208}
{"bond": "C21-O23", "length_angstrom": 1.329}
{"bond": "O23-C24", "length_angstrom": 1.435}
{"bond": "C8-C4", "length_angstrom": 1.581}
{"bond": "N19:N13", "length_angstrom": 1.326}
{"bond": "N20-C6", "length_angstrom": 1.428}

{"angle": "C1-C2-O3", "value_degrees": 107.9}
{"angle": "C2-O3-C4", "value_degrees": 111.7}
{"angle": "O3-C4-N5", "value_degrees": 112.6}
{"angle": "O3-C4-C8", "value_degrees": 120.9}
{"angle": "N5-C4-C8", "value_degrees": 82.6}
{"angle": "C4-N5-C6", "value_degrees": 90.2}
{"angle": "N5-C6-Cl7", "value_degrees": 111.5}
{"angle": "N5-C6-C8", "value_degrees": 87.7}
{"angle": "N5-C6-N20", "value_degrees": 134.3}
{"angle": "Cl7-C6-C8", "value_degrees": 115.1}
{"angle": "Cl7-C6-N20", "value_degrees": 106.9}
{"angle": "C8-C6-N20", "value_degrees": 97.9}
{"angle": "C6-C8-O9", "value_degrees": 104.1}
{"angle": "C6-C8-C4", "value_degrees": 85.8}

### CSC(O)(O)CCC#N

{"bond": "C1-S2", "length_angstrom": 1.801}
{"bond": "S2-C3", "length_angstrom": 1.828}
{"bond": "C3-O4", "length_angstrom": 1.400}
{"bond": "C3-O5", "length_angstrom": 1.396}
{"bond": "C3-C6", "length_angstrom": 1.526}
{"bond": "C6-C7", "length_angstrom": 1.533}
{"bond": "C7-C8", "length_angstrom": 1.462}
{"bond": "C8#N9", "length_angstrom": 1.157}

{"angle": "C1-S2-C3", "value_degrees": 100.1}
{"angle": "S2-C3-O4", "value_degrees": 112.2}
{"angle": "S2-C3-O5", "value_degrees": 101.2}
{"angle": "S2-C3-C6", "value_degrees": 111.7}
{"angle": "O4-C3-O5", "value_degrees": 111.6}
{"angle": "O4-C3-C6", "value_degrees": 106.6}
{"angle": "O5-C3-C6", "value_degrees": 113.7}
{"angle": "C3-C6-C7", "value_degrees": 114.1}
{"angle": "C6-C7-C8", "value_degrees": 112.4}
{"angle": "C7-C8-N9", "value_degrees": 176.5}

### CC(=O)NC/C=C/c1cccc(CO)c1

{"bond": "C1-C2", "length_angstrom": 1.508}
{"bond": "C2=O3", "length_angstrom": 1.219}
{"bond": "C2-N4", "length_angstrom": 1.361}
{"bond": "N4-C5", "length_angstrom": 1.453}
{"bond": "C5-C6", "length_angstrom": 1.497}
{"bond": "C6=C7", "length_angstrom": 1.337}
{"bond": "C7-C8", "length_angstrom": 1.468}
{"bond": "C8:C9", "length_angstrom": 1.401}
{"bond": "C9:C10", "length_angstrom": 1.385}
{"bond": "C10:C11", "length_angstrom": 1.394}
{"bond": "C11:C12", "length_angstrom": 1.390}
{"bond": "C12-C13", "length_angstrom": 1.506}
{"bond": "C13-O14", "length_angstrom": 1.419}
{"bond": "C12:C15", "length_angstrom": 1.395}
{"bond": "C15:C8", "length_angstrom": 1.395}

{"angle": "C1-C2-O3", "value_degrees": 122.1}
{"angle": "C1-C2-N4", "value_degrees": 115.7}
{"angle": "O3-C2-N4", "value_degrees": 122.2}
{"angle": "C2-N4-C5", "value_degrees": 120.7}
{"angle": "N4-C5-C6", "value_degrees": 112.1}
{"angle": "C5-C6-C7", "value_degrees": 123.2}
{"angle": "C6-C7-C8", "value_degrees": 126.6}
{"angle": "C7-C8-C9", "value_degrees": 122.8}
{"angle": "C7-C8-C15", "value_degrees": 118.7}
{"angle": "C9-C8-C15", "value_degrees": 118.5}
{"angle": "C8-C9-C10", "value_degrees": 120.4}
{"angle": "C9-C10-C11", "value_degrees": 120.4}
{"angle": "C10-C11-C12", "value_degrees": 120.1}
{"angle": "C11-C12-C13", "value_degrees": 120.8}

### CC(=O)NC/C=C\c1cccc(CO)c1

{"bond": "C1-C2", "length_angstrom": 1.505}
{"bond": "C2=O3", "length_angstrom": 1.227}
{"bond": "C2-N4", "length_angstrom": 1.350}
{"bond": "N4-C5", "length_angstrom": 1.452}
{"bond": "C5-C6", "length_angstrom": 1.509}
{"bond": "C6=C7", "length_angstrom": 1.341}
{"bond": "C7-C8", "length_angstrom": 1.474}
{"bond": "C8:C9", "length_angstrom": 1.396}
{"bond": "C9:C10", "length_angstrom": 1.391}
{"bond": "C10:C11", "length_angstrom": 1.389}
{"bond": "C11:C12", "length_angstrom": 1.396}
{"bond": "C12-C13", "length_angstrom": 1.514}
{"bond": "C13-O14", "length_angstrom": 1.404}
{"bond": "C12:C15", "length_angstrom": 1.388}
{"bond": "C15:C8", "length_angstrom": 1.398}

{"angle": "C1-C2-O3", "value_degrees": 121.8}
{"angle": "C1-C2-N4", "value_degrees": 115.5}
{"angle": "O3-C2-N4", "value_degrees": 122.6}
{"angle": "C2-N4-C5", "value_degrees": 123.1}
{"angle": "N4-C5-C6", "value_degrees": 112.3}
{"angle": "C5-C6-C7", "value_degrees": 127.5}
{"angle": "C6-C7-C8", "value_degrees": 127.2}
{"angle": "C7-C8-C9", "value_degrees": 120.0}
{"angle": "C7-C8-C15", "value_degrees": 121.0}
{"angle": "C9-C8-C15", "value_degrees": 118.9}
{"angle": "C8-C9-C10", "value_degrees": 120.2}
{"angle": "C9-C10-C11", "value_degrees": 120.2}
{"angle": "C10-C11-C12", "value_degrees": 120.4}
{"angle": "C11-C12-C13", "value_degrees": 120.1}

### COC(=O)c1cccc(S(=O)(=O)NCSC)c1

{"bond": "C1-O2", "length_angstrom": 1.433}
{"bond": "O2-C3", "length_angstrom": 1.339}
{"bond": "C3=O4", "length_angstrom": 1.206}
{"bond": "C3-C5", "length_angstrom": 1.489}
{"bond": "C5:C6", "length_angstrom": 1.393}
{"bond": "C6:C7", "length_angstrom": 1.389}
{"bond": "C7:C8", "length_angstrom": 1.390}
{"bond": "C8:C9", "length_angstrom": 1.392}
{"bond": "C9-S10", "length_angstrom": 1.766}
{"bond": "S10=O11", "length_angstrom": 1.425}
{"bond": "S10=O12", "length_angstrom": 1.425}
{"bond": "S10-N13", "length_angstrom": 1.635}
{"bond": "N13-C14", "length_angstrom": 1.458}
{"bond": "C14-S15", "length_angstrom": 1.794}
{"bond": "S15-C16", "length_angstrom": 1.801}
{"bond": "C9:C17", "length_angstrom": 1.390}
{"bond": "C17:C5", "length_angstrom": 1.393}

{"angle": "C1-O2-C3", "value_degrees": 114.3}
{"angle": "O2-C3-O4", "value_degrees": 123.7}
{"angle": "O2-C3-C5", "value_degrees": 112.3}
{"angle": "O4-C3-C5", "value_degrees": 124.0}
{"angle": "C3-C5-C6", "value_degrees": 118.0}
{"angle": "C3-C5-C17", "value_degrees": 121.8}
{"angle": "C6-C5-C17", "value_degrees": 120.2}
{"angle": "C5-C6-C7", "value_degrees": 120.2}
{"angle": "C6-C7-C8", "value_degrees": 120.1}
{"angle": "C7-C8-C9", "value_degrees": 119.3}
{"angle": "C8-C9-S10", "value_degrees": 119.4}
{"angle": "C8-C9-C17", "value_degrees": 121.3}
{"angle": "S10-C9-C17", "value_degrees": 119.3}
{"angle": "C9-S10-O11", "value_degrees": 107.8}